**Calculated bond dissociation enthalpy by substituent (isolated molecules, 298.15 K, ±0.02 eV)**

substituent,molecule,product,bond dissociation enthalpy (eV)
H,O=[N+]([O-])c1ccc(CC=S)cc1,O=[N+]([O-])c1ccc([CH]C=S)cc1 + [H],3.220
acetyl,CC(=O)C(=S)Cc1ccc([N+](=O)[O-])cc1,CC(=O)C(=S)[CH]c1ccc([N+](=O)[O-])cc1 + [H],3.365
propynyl,CC#CC(=S)Cc1ccc([N+](=O)[O-])cc1,CC#CC(=S)[CH]c1ccc([N+](=O)[O-])cc1 + [H],3.370
nitro,O=[N+]([O-])C(=S)Cc1ccc([N+](=O)[O-])cc1,O=[N+]([O-])C(=S)[CH]c1ccc([N+](=O)[O-])cc1 + [H],3.394
chloromethyl,O=[N+]([O-])c1ccc(CC(=S)CCl)cc1,O=[N+]([O-])c1ccc([CH]C(=S)CCl)cc1 + [H],3.447
amino,NC(=S)Cc1ccc([N+](=O)[O-])cc1,NC(=S)[CH]c1ccc([N+](=O)[O-])cc1 + [H],3.654